Molecules in contact (calculated, isolated molecules, best geometry found, against the relaxed molecules far apart, ±0.4 kJ/mol):

pair                                              binding energy (kJ/mol)  closest contact
FC[C@@H]1C[N@@]1Br with C1CO1 (ethylene oxide)    26.3                     H···O 2.38 Å
C[Si](C)(C)CCl with OC=O                          30.0                     Cl···H 2.28 Å
O (water) with Cl (hydrogen chloride)             22.6                     O···H 1.90 Å
CCC(Br)Br with CC(N)=O (acetamide)                28.7                     H···O 2.29 Å
C (methane) with Fc1ccccc1 (fluorobenzene)        6.0                      H···C 3.18 Å
C/C(O)=C/C=O with CC=O (acetaldehyde)             20.8                     H···O 2.36 Å
c1ccc2[nH]ccc2c1 (indole) with [H][H] (hydrogen)  4.9                      C···H 2.90 Å
NCSCCF with Clc1ccccc1 (chlorobenzene)            15.1                     H···C 2.75 Å